# Reaction enthalpies from bond strengths, computed (isolated molecules, 298.15 K, bond dissociation enthalpies in kcal/mol, machine-learned potential, ±0.5 kcal/mol)

C=C=CC(C)(C)C + C -> CC + C=C=CC(C)C
Broken: C-C in C=C=CC(C)(C)C 74.8, C-H in C 104.7
Formed: C-C in CC 90.0, C-H in C=C=CC(C)C 84.2
ΔH = 179.5 - 174.2 = 5.3 kcal/mol